## Reaction energies, calculated (gas phase, 298.15 K, ±0.6 kcal/mol)

reaction	type	reaction enthalpy (kcal/mol)
C[N+]([O-])=CP(C)C + chlorine, ClCl ⇌ CP(C)C=[N+]([O-])CCl + hydrogen chloride, Cl	chlorination of a saturated carbon	-24.1
C[N+]([O-])=CP(C)C + chlorine, ClCl ⇌ C[N+]([O-])=CP(C)CCl + hydrogen chloride, Cl	chlorination of a saturated carbon	-27.7
CCCC(C)OOC + chlorine, ClCl ⇌ CCCC(CCl)OOC + hydrogen chloride, Cl	chlorination of a saturated carbon	-28.3
CCCC(C)OOC + chlorine, ClCl ⇌ COOC(C)CCCCl + hydrogen chloride, Cl	chlorination of a saturated carbon	-28.8
OCOCBr ⇌ O=COCBr + hydrogen, [H][H]	loss of hydrogen from the alcohol	9.1
OCOCBr + hydrogen chloride, Cl ⇌ OCOCCl + hydrogen bromide, Br	exchange of bromine for chlorine	1.7